## Calculated enthalpies of isomers of C5H10FNO (gas phase, 298.15 K, ±0.18 kcal/mol)

| isomer | relative enthalpy (kcal/mol) |
| --- | --- |
| N[C@@H](CO)[C@@H]1C[C@H]1F | 0.0 |
| N[C@@H](CO)[C@@H]1C[C@@H]1F | 0.0 |
| N[C@@H](CO)[C@H]1C[C@@H]1F | 0.2 |
| N[C@@H](CO)[C@H]1C[C@H]1F | 0.5 |